Computed heats of reaction (gas phase, 298.15 K, ±3 kJ/mol):

| reaction | type | ΔH (kJ/mol) | Gibbs energy of reaction (kJ/mol) |
| --- | --- | --- | --- |
| CC(C)c1cc(S)no1 + chlorine, ClCl = CC(C)(Cl)c1cc(S)no1 + hydrogen chloride, Cl | chlorination of a saturated carbon | -126 | -122 |
| CC(C)c1cc(S)no1 + chlorine, ClCl = CC(C)c1onc(S)c1Cl + hydrogen chloride, Cl | chlorination of the aromatic ring | -107 | -105 |
| CC(C)c1cc(S)no1 + nitric acid, O[N+](=O)[O-] = CC(C)c1onc(S)c1[N+](=O)[O-] + water, O | nitration of the aromatic ring with nitric acid | -108 | -100 |
| CC(C)c1cc(S)no1 + chlorine, ClCl = CC(CCl)c1cc(S)no1 + hydrogen chloride, Cl | chlorination of a saturated carbon | -116 | -114 |
| CC(C)c1cc(S)no1 + methane, C = ethane, CC + CCc1cc(S)no1 | exchange of groups with methane | 17 | 12 |
| CC(C)c1cc(S)no1 + methane, C = propane, CCC + Cc1cc(S)no1 | exchange of groups with methane | 16 | 7 |
| CC(C)c1cc(S)on1 + chlorine, ClCl = CC(C)c1noc(S)c1Cl + hydrogen chloride, Cl | chlorination of the aromatic ring | -107 | -102 |
| CC(C)c1cc(S)on1 + methane, C = ethane, CC + CCc1cc(S)on1 | exchange of groups with methane | 18 | 13 |
| CC(C)c1cc(S)on1 + chlorine, ClCl = CC(C)(Cl)c1cc(S)on1 + hydrogen chloride, Cl | chlorination of a saturated carbon | -128 | -123 |
| CC(C)c1cc(S)on1 + chlorine, ClCl = CC(CCl)c1cc(S)on1 + hydrogen chloride, Cl | chlorination of a saturated carbon | -117 | -114 |
| CC(C)c1cc(S)on1 + nitric acid, O[N+](=O)[O-] = CC(C)c1noc(S)c1[N+](=O)[O-] + water, O | nitration of the aromatic ring with nitric acid | -115 | -102 |
| CCc1cc(Br)on1 + hydrogen chloride, Cl = CCc1cc(Cl)on1 + hydrogen bromide, Br | exchange of bromine for chlorine | 3 | 3 |
| CCc1cc(Br)on1 + chlorine, ClCl = CC(Cl)c1cc(Br)on1 + hydrogen chloride, Cl | chlorination of a saturated carbon | -119 | -116 |
| CCc1cc(Br)on1 + chlorine, ClCl = ClCCc1cc(Br)on1 + hydrogen chloride, Cl | chlorination of a saturated carbon | -117 | -114 |
| CCc1cc(Br)on1 + nitric acid, O[N+](=O)[O-] = CCc1noc(Br)c1[N+](=O)[O-] + water, O | nitration of the aromatic ring with nitric acid | -96 | -88 |
| CCc1cc(Br)on1 + chlorine, ClCl = CCc1noc(Br)c1Cl + hydrogen chloride, Cl | chlorination of the aromatic ring | -106 | -103 |